**Enthalpies of isomers (computed, isolated molecules, 298.15 K, ±0.3 kcal/mol)**

C6H10O2

isomer               enthalpy above the lowest of these (kcal/mol)
C#CCC(OC)OC          63.8
COCC1=C[C@@H](O)C1   55.4
O=CC[C@@H](O)C1CC1   31.0
C=COCCC(C)=O         26.2
C=C(C)[C@@H](O)CC=O  23.1
CCC(=O)/C=C(/C)O     0.0

C8H17ClNOP

isomer                          enthalpy above the lowest of these (kcal/mol)
CP(C)[C@]1(O)CC[C@@](N)(Cl)CC1  0.7
CP(C)[C@]1(O)CC[C@](N)(Cl)CC1   0.0

C14H20BNO3

isomer                                      enthalpy above the lowest of these (kcal/mol)
CCc1nccc(B(O)O)c1/C=C/[C@@H]1CO[C@@H](C)C1  1.0
CCc1nccc(B(O)O)c1/C=C\[C@@H]1CO[C@@H](C)C1  0.7
CCc1nccc(B(O)O)c1/C=C/[C@@H]1CO[C@H](C)C1   0.0
CCc1nccc(B(O)O)c1/C=C\[C@@H]1CO[C@H](C)C1   0.0